# Calculated bond lengths and angles (gas phase, atoms numbered as in the SMILES, hydrogens last)

## CC(=O)OCS(=O)(=O)NCC(F)(F)F

bond     length (Å)
C1-C2    1.493
C2=O3    1.205
C2-O4    1.350
O4-C5    1.412
C5-S6    1.811
S6=O7    1.426
S6=O8    1.422
S6-N9    1.628
N9-C10   1.449
C10-C11  1.511
C11-F12  1.328
C11-F13  1.337
C11-F14  1.338

angle        value (degrees)
C1-C2-O3     126.3
C1-C2-O4     111.1
O3-C2-O4     122.6
C2-O4-C5     116.1
O4-C5-S6     113.8
C5-S6-O7     104.0
C5-S6-O8     107.1
C5-S6-N9     108.5
O7-S6-O8     123.4
O7-S6-N9     106.7
O8-S6-N9     106.5
S6-N9-C10    118.9
N9-C10-C11   109.6
C10-C11-F12  112.4

## CC(=O)OCS(=O)(=O)NCCc1ccccc1

bond     length (Å)
C1-C2    1.495
C2=O3    1.201
C2-O4    1.361
O4-C5    1.408
C5-S6    1.789
S6=O7    1.431
S6=O8    1.427
S6-N9    1.622
N9-C10   1.462
C10-C11  1.529
C11-C12  1.503
C12:C13  1.395
C13:C14  1.392
C14:C15  1.390
C15:C16  1.392
C16:C17  1.390
C17:C12  1.396

angle        value (degrees)
C1-C2-O3     126.3
C1-C2-O4     110.1
O3-C2-O4     123.5
C2-O4-C5     115.7
O4-C5-S6     111.2
C5-S6-O7     104.2
C5-S6-O8     109.0
C5-S6-N9     102.7
O7-S6-O8     121.2
O7-S6-N9     111.8
O8-S6-N9     106.3
S6-N9-C10    120.5
N9-C10-C11   113.6
C10-C11-C12  111.6

## CC(=O)OCS(=O)(=O)NCO

bond     length (Å)
C1-C2    1.492
C2=O3    1.206
C2-O4    1.349
O4-C5    1.411
C5-S6    1.826
S6=O7    1.426
S6=O8    1.426
S6-N9    1.621
N9-C10   1.455
C10-O11  1.399

angle       value (degrees)
C1-C2-O3    125.6
C1-C2-O4    111.1
O3-C2-O4    123.3
C2-O4-C5    116.0
O4-C5-S6    110.5
C5-S6-O7    106.3
C5-S6-O8    106.1
C5-S6-N9    107.3
O7-S6-O8    122.5
O7-S6-N9    107.5
O8-S6-N9    106.3
S6-N9-C10   122.0
N9-C10-O11  114.3

## CC(C)(C)CNS(=O)(=O)CBr

bond      length (Å)
C1-C2     1.526
C2-C3     1.525
C2-C4     1.527
C2-C5     1.530
C5-N6     1.463
N6-S7     1.619
S7=O8     1.426
S7=O9     1.422
S7-C10    1.786
C10-Br11  1.924

angle      value (degrees)
C1-C2-C3   109.9
C1-C2-C4   109.5
C1-C2-C5   107.1
C3-C2-C4   110.1
C3-C2-C5   110.0
C4-C2-C5   110.2
C2-C5-N6   112.0
C5-N6-S7   119.8
N6-S7-O8   108.3
N6-S7-O9   106.9
N6-S7-C10  106.4
O8-S7-O9   122.2
O8-S7-C10  103.9
O9-S7-C10  108.2